Conformers of C=Cc1ccccc1/C(N)=N\O (computed, gas phase, atoms numbered as in the SMILES, hydrogens last, machine-learned potential, ±0.1 kcal/mol)

| conformer | shape | ΔE (kcal/mol) |
| --- | --- | --- |
| 1 | C1-C2-C3-C4 22°; C7-C8-C9-N10 -116°; C8-C9-N10-H20 36°; C9-N11-O12-H22 177° | 0.00 |
| 2 | C1-C2-C3-C4 -17°; C7-C8-C9-N10 -108°; C8-C9-N10-H20 38°; C9-N11-O12-H22 178° | 0.09 |
| 3 | C1-C2-C3-C4 -18°; C7-C8-C9-N10 -87°; C8-C9-N10-H20 166°; C9-N11-O12-H22 178° | 0.24 |